# Reaction thermochemistry, calculated (isolated molecules, 298.15 K, ±0.8 kcal/mol)

| reaction | type | reaction enthalpy (kcal/mol) |
| --- | --- | --- |
| CB(C)CCF + ClCl → CB(C)C(Cl)CF + Cl | chlorination of a saturated carbon | -28.4 |
| CB(C)CCF + ClCl → CB(C)CC(F)Cl + Cl | chlorination of a saturated carbon | -32.3 |
| CB(C)CCF + C → CCB(C)C + CF | exchange of groups with methane | 7.2 |
| CC(C)c1ccc2nc(C(N)=O)[nH]c2c1 + ClCl → CC(C)c1cc2[nH]c(C(N)=O)nc2cc1Cl + Cl | chlorination of the aromatic ring | -27.7 |
| CC(C)c1ccc2nc(C(N)=O)[nH]c2c1 + ClCl → CC(C)(Cl)c1ccc2nc(C(N)=O)[nH]c2c1 + Cl | chlorination of a saturated carbon | -31.0 |
| CC(C)c1ccc2nc(C(N)=O)[nH]c2c1 + C → Cc1nc2ccc(C(C)C)cc2[nH]1 + NC=O | exchange of groups with methane | 11.5 |
| CC(C)c1ccc2nc(C(N)=O)[nH]c2c1 + O → CC(C)c1ccc2nc(C(=O)O)[nH]c2c1 + N | hydrolysis of the C(=O)-N bond | 4.8 |
| COP(=O)(Cc1ccncc1)OC + O[N+](=O)[O-] → COP(=O)(Cc1ccncc1[N+](=O)[O-])OC + O | nitration of the aromatic ring with nitric acid | -26.7 |
| COP(=O)(Cc1ccncc1)OC + ClCl → COP(=O)(OC)C(Cl)c1ccncc1 + Cl | chlorination of a saturated carbon | -23.3 |
| COP(=O)(Cc1ccncc1)OC + ClCl → COP(=O)(Cc1ccncc1Cl)OC + Cl | chlorination of the aromatic ring | -28.6 |
| COP(=O)(Cc1ccncc1)OC + C → COP(C)(=O)OC + Cc1ccncc1 | exchange of groups with methane | 2.1 |
| O=C(CF)C(O)c1cccs1 + CO → COC(O)(CF)C(O)c1cccs1 | addition of methanol to the carbonyl group | -12.4 |
| O=C(CF)C(O)c1cccs1 + ClCl → O=C(CF)C(O)(Cl)c1cccs1 + Cl | chlorination of a saturated carbon | -30.6 |
| O=C(CF)C(O)c1cccs1 + C → Cc1cccs1 + O=C(CO)CF | exchange of groups with methane | 3.8 |
| O=C(CF)C(O)c1cccs1 + ClCl → O=C(CF)C(O)c1ccc(Cl)s1 + Cl | chlorination of the aromatic ring | -25.3 |